Deprotonation enthalpies of C#CCC1=CC1CN (computed, gas phase, 298.15 K, from a machine-learned potential, ±0.02 eV)

ion formed: atom; deprotonation enthalpy (eV)
[C-]#CCC1=CC1CN: C; 16.106
C#CCC1=CC1C[NH-]: N; 17.067